## Calculated effects of one substituent (gas phase, 298.15 K, from a machine-learned potential, ±0.5 kcal/mol)

### Bond dissociation enthalpy

| substituent | molecule | product | bond dissociation enthalpy (kcal/mol) |
| --- | --- | --- | --- |
| aminomethyl | CP(C)(=O)CC(=O)CCN | [CH2]P(C)(C)=O + NCC[C]=O | 86.4 |
| trifluoromethyl | CP(C)(=O)CC(=O)CC(F)(F)F | [CH2]P(C)(C)=O + O=[C]CC(F)(F)F | 86.9 |
| benzyl | CP(C)(=O)CC(=O)CCc1ccccc1 | [CH2]P(C)(C)=O + O=[C]CCc1ccccc1 | 87.7 |
| hydroxymethyl | CP(C)(=O)CC(=O)CCO | [CH2]P(C)(C)=O + O=[C]CCO | 89.1 |
| acetamido | CC(=O)NCC(=O)CP(C)(C)=O | CC(=O)NC[C]=O + [CH2]P(C)(C)=O | 91.1 |

### Deprotonation enthalpy

| substituent | molecule | product | deprotonation enthalpy (kcal/mol) |
| --- | --- | --- | --- |
| formyl | NC(N)C(=O)OCC=O | NC(N)C(=O)O[CH-]C=O | 352.7 |
| methylsulfonyl | CS(=O)(=O)COC(=O)C(N)N | CS(=O)(=O)[CH-]OC(=O)C(N)N | 358.4 |
| carboxy | NC(N)C(=O)OCC(=O)O | NC(N)C(=O)O[CH-]C(=O)O | 359.0 |
| cyano | N#CCOC(=O)C(N)N | N#C[CH-]OC(=O)C(N)N | 361.0 |
| carbamoyl | NC(=O)COC(=O)C(N)N | NC(=O)[CH-]OC(=O)C(N)N | 367.3 |

### Proton affinity

| substituent | molecule | product | proton affinity (kcal/mol) |
| --- | --- | --- | --- |
| H | CC(=S)Oc1ccccc1 | CC(=[SH+])Oc1ccccc1 | 207.3 |
| methylthio | CSCC(=S)Oc1ccccc1 | CSCC(=[SH+])Oc1ccccc1 | 208.0 |
| carbamoyl | NC(=O)CC(=S)Oc1ccccc1 | NC(=O)CC(=[SH+])Oc1ccccc1 | 208.6 |
| methoxymethyl | COCCC(=S)Oc1ccccc1 | COCCC(=[SH+])Oc1ccccc1 | 211.7 |
| 2-thienyl | S=C(Cc1cccs1)Oc1ccccc1 | [SH+]=C(Cc1cccs1)Oc1ccccc1 | 211.9 |